Electron affinities of radicals, computed (gas phase, 298.15 K, ±0.5 kcal/mol)

| radical | anion | electron affinity (kcal/mol) |
| --- | --- | --- |
| CC#C[CH]S(=O)(=O)O | CC#C[CH-]S(=O)(=O)O | 53.5 |
| [O]C1CCCC1O | [O-]C1CCCC1O | 59.1 |
| O=C([N]CC1CC1)c1ccccc1 | O=C([N-]CC1CC1)c1ccccc1 | 68.5 |
| NCC[N]S(=O)(=O)c1cccc(C2CC2)c1 | NCC[N-]S(=O)(=O)c1cccc(C2CC2)c1 | 75.3 |
| CC#CCS([O])(=O)=O | CC#CCS(=O)(=O)[O-] | 106.6 |